## Bonds broken and formed (calculated, isolated molecules, 298.15 K, bond dissociation enthalpies in kcal/mol, ±0.5 kcal/mol)

OCCc1cn[nH]c1 + hydrogen ([H][H]) -> c1cn[nH]c1 + ethanol (CCO); broken C-C in OCCc1cn[nH]c1 111.1, H-H in hydrogen ([H][H]) 104.1; formed C-H in c1cn[nH]c1 120.7, C-H in ethanol (CCO) 101.9; ΔH 215.2 - 222.6 = -7.4 kcal/mol